Bonds broken and formed (computed, isolated molecules, 298.15 K, bond dissociation enthalpies in kJ/mol, machine-learned potential, ±2 kJ/mol)

CCCC(C)(C)C#N + chlorine, ClCl -> CC(C)(C#N)CCCCl + hydrogen chloride, Cl; broken C-H in CCCC(C)(C)C#N 425.0, Cl-Cl in chlorine, ClCl 242.0; formed C-Cl in CC(C)(C#N)CCCCl 356.7, H-Cl in hydrogen chloride, Cl 431.1; ΔH 667.0 - 787.8 = -120.8 kJ/mol

hydroxymethylcyclobutane, OCC1CCC1 + bromine, BrBr -> OCC1CCC1Br + hydrogen bromide, Br; broken C-H in hydroxymethylcyclobutane, OCC1CCC1 418.8, Br-Br in bromine, BrBr 192.5; formed C-Br in OCC1CCC1Br 310.1, H-Br in hydrogen bromide, Br 364.7; ΔH 611.3 - 674.8 = -63.5 kJ/mol